Acidities (computed, isolated molecules, 298.15 K, ±2 kJ/mol)

**C#CN1CC(SC)CC1=O**

| ion formed | atom | deprotonation enthalpy (kJ/mol) |
| --- | --- | --- |
| C#CN1CC(SC)[CH-]C1=O | C | 1482 |
| [C-]#CN1CC(SC)CC1=O | C | 1541 |

**CCCNC(=O)CBr**

| ion formed | atom | deprotonation enthalpy (kJ/mol) |
| --- | --- | --- |
| CCC[N-]C(=O)CBr | N | 1480 |
| CCCNC(=O)[CH-]Br | C | 1532 |